Distorted molecules, calculated positions (Å) and forces (eV/Å, ±0.009). Atoms in the order of the SMILES, hydrogens last

C#CC[C@@H](OC(C)=O)C(=C)C:

Energy above the relaxed shape: 6.753 eV

Positions:
C1 -2.868 2.338 0.689
C2 -1.704 1.897 0.572
C3 -0.259 1.500 0.127
C4 -0.288 0.203 -0.180
O5 1.025 -0.226 -0.547
C6 1.507 -0.045 -1.663
C7 3.093 -0.418 -1.924
O8 1.006 0.775 -2.420
C9 -0.680 -1.000 0.669
C10 -1.747 -1.665 0.288
C11 -0.208 -0.934 2.130
H12 -3.641 2.612 1.083
H13 0.222 1.650 1.040
H14 0.245 2.113 -0.669
H15 -0.772 -0.029 -1.291
H16 3.156 -1.465 -1.653
H17 3.515 -0.055 -0.899
H18 3.543 -0.011 -2.792
H19 -2.304 -1.758 -0.409
H20 -2.271 -2.501 1.137
H21 -0.362 -0.168 2.568
H22 -0.661 -1.713 2.684
H23 0.851 -1.179 1.994

Forces:
C1 11.689 -4.298 -3.750
C2 -1.506 1.583 -1.412
C3 -2.994 7.184 2.147
C4 -0.841 -9.812 -7.008
O5 1.507 -2.749 5.149
C6 4.299 3.959 -5.477
C7 -2.854 -0.426 5.327
O8 -0.379 -0.624 -1.130
C9 -1.831 3.511 1.803
C10 3.775 -3.415 11.925
C11 2.832 -10.448 -7.273
H12 -8.377 2.918 3.834
H13 1.553 0.354 1.475
H14 -1.084 -0.387 0.735
H15 0.116 1.164 2.823
H16 0.417 -0.571 -1.145
H17 -0.242 0.196 -2.043
H18 0.021 0.092 -0.634
H19 -6.022 -0.104 -9.577
H20 1.921 2.308 -2.111
H21 -1.763 10.186 5.050
H22 -0.371 -0.947 0.415
H23 0.133 0.324 0.879

Bond to hydrogen, length, relaxed length, force on H away from its neighbour:
C1–H12 0.910 1.062 9.656
C3–H13 1.043 1.091 2.059
C3–H14 1.124 1.089 -1.218
C4–H15 1.234 1.088 -2.806
C7–H16 1.083 1.088 0.290
C7–H17 1.166 1.088 -1.822
C7–H18 1.059 1.085 0.564
C10–H19 0.897 1.082 11.191
C10–H20 1.302 1.082 -3.633
C11–H21 0.896 1.092 11.483
C11–H22 1.058 1.087 1.074
C11–H23 1.095 1.090 -0.053

O=C1NC(=O)[C@H](CCl)[C@@H]1CF:

Energy above the relaxed shape: 1.271 eV

Positions:
O1 -2.133 -1.527 1.404
C2 -1.100 -1.162 0.877
N3 0.016 -1.896 0.708
C4 1.028 -1.290 -0.039
O5 2.129 -1.710 -0.194
C6 0.386 -0.292 -0.867
C7 1.285 0.920 -1.058
Cl8 0.631 2.134 -2.170
C9 -0.996 0.065 -0.087
C10 -0.931 1.176 0.863
F11 0.193 1.170 1.730
H12 0.268 -2.670 1.372
H13 0.012 -0.671 -1.799
H14 2.251 0.529 -1.524
H15 1.508 1.384 -0.153
H16 -1.879 0.195 -0.719
H17 -0.759 2.257 0.268
H18 -1.877 1.335 1.432

Forces:
O1 0.885 0.424 0.593
C2 -2.829 -0.307 -2.375
N3 2.217 -1.670 2.296
C4 -1.158 -1.869 -0.483
O5 1.451 -0.328 0.543
C6 -2.764 3.917 0.408
C7 1.446 -1.854 -2.367
Cl8 -0.212 -0.018 -0.063
C9 1.853 -1.858 0.877
C10 0.516 6.089 -0.856
F11 -0.994 -0.894 -0.388
H12 -0.500 1.064 -1.048
H13 0.475 -0.532 -0.547
H14 -1.197 0.701 0.660
H15 0.297 0.764 1.387
H16 0.242 -0.287 0.161
H17 -0.627 -2.783 1.317
H18 0.899 -0.560 -0.114

Bond to hydrogen, length, relaxed length, force on H away from its neighbour:
N3–H12 1.050 1.008 -1.566
C6–H13 1.073 1.094 0.497
C7–H14 1.142 1.084 -1.522
C7–H15 1.041 1.085 1.610
C9–H16 1.094 1.089 -0.323
C10–H17 1.246 1.087 -3.130
C10–H18 1.115 1.088 -0.901

C=C[C@@H](OC/C=C\S)c1ccc(N)cc1:

Energy above the relaxed shape: 0.256 eV

Positions:
C1 3.006 -1.058 -1.381
C2 1.681 -1.170 -1.428
C3 0.749 -0.897 -0.286
O4 1.539 -0.617 0.863
C5 0.786 -0.336 2.039
C6 -0.167 -1.420 2.461
C7 0.112 -2.726 2.545
S8 1.605 -3.542 2.137
C9 -0.205 0.231 -0.604
C10 -1.581 0.048 -0.536
C11 -2.460 1.091 -0.807
C12 -1.971 2.351 -1.148
N13 -2.915 3.399 -1.385
C14 -0.585 2.542 -1.208
C15 0.281 1.495 -0.944
H16 3.607 -1.269 -2.253
H17 3.509 -0.756 -0.475
H18 1.189 -1.470 -2.346
H19 0.154 -1.800 -0.100
H20 1.541 -0.182 2.812
H21 0.237 0.598 1.909
H22 -1.162 -1.108 2.750
H23 -0.644 -3.413 2.901
H24 2.195 -2.492 1.548
H25 -1.975 -0.923 -0.265
H26 -3.529 0.930 -0.746
H27 -3.761 3.151 -1.666
H28 -2.464 4.152 -1.941
H29 -0.194 3.518 -1.466
H30 1.350 1.652 -1.002

Forces:
C1 0.009 -0.007 -0.027
C2 -0.016 -0.001 -0.005
C3 0.004 -0.021 0.014
O4 -0.010 0.011 0.020
C5 0.008 0.004 -0.012
C6 0.035 -0.047 -0.012
C7 0.006 0.035 -0.003
S8 -0.010 -0.005 0.001
C9 0.034 0.060 -0.024
C10 -0.057 0.004 0.002
C11 0.157 -0.109 0.042
C12 -1.229 0.238 -0.115
N13 6.546 1.775 1.088
C14 -0.286 0.330 -0.060
C15 0.003 -0.114 0.040
H16 -0.005 0.001 0.008
H17 0.008 0.005 0.017
H18 0.001 0.002 -0.003
H19 0.003 0.011 -0.001
H20 0.003 -0.001 -0.003
H21 -0.004 0.004 0.001
H22 -0.026 0.011 0.013
H23 0.001 -0.007 -0.003
H24 -0.001 0.004 0.005
H25 -0.001 -0.018 0.008
H26 0.004 -0.001 -0.004
H27 -4.177 -1.357 -1.585
H28 -0.999 -0.810 0.611
H29 0.017 -0.001 -0.012
H30 -0.016 0.008 -0.001

Bond to hydrogen, length, relaxed length, force on H away from its neighbour:
C1–H16 1.080 1.080 -0.009
C1–H17 1.079 1.079 0.019
C2–H18 1.084 1.084 0.002
C3–H19 1.097 1.097 -0.011
C5–H20 1.091 1.091 0.000
C5–H21 1.091 1.091 0.005
C6–H22 1.082 1.082 0.031
C7–H23 1.082 1.082 0.003
S8–H24 1.341 1.341 0.000
C10–H25 1.082 1.082 0.019
C11–H26 1.083 1.083 -0.004
N13–H27 0.925 1.006 4.664
N13–H28 1.039 1.006 -1.348
C14–H29 1.083 1.083 0.008
C15–H30 1.082 1.082 -0.015

FCCC[C@@H](Br)C(F)(F)F:

Energy above the relaxed shape: 0.993 eV

Positions:
F1 1.400 -1.133 -2.386
C2 2.104 -0.635 -1.295
C3 1.229 -0.661 -0.068
C4 -0.018 0.194 -0.237
C5 -0.935 0.133 0.969
Br6 -0.109 0.942 2.528
C7 -2.266 0.815 0.713
F8 -2.894 0.190 -0.292
F9 -3.071 0.766 1.772
F10 -2.123 2.091 0.362
H11 2.988 -1.257 -1.166
H12 2.411 0.380 -1.546
H13 0.946 -1.694 0.145
H14 1.820 -0.305 0.778
H15 0.255 1.232 -0.427
H16 -0.750 -0.269 -1.361
H17 -1.155 -0.894 1.252

Forces:
F1 0.083 -0.020 0.018
C2 -0.056 -0.027 -0.069
C3 -0.219 -0.099 -0.240
C4 -1.790 -1.284 -2.742
C5 -0.156 -0.151 -0.305
Br6 0.043 0.026 -0.011
C7 -0.027 -0.051 -0.100
F8 -0.070 0.032 0.080
F9 0.005 0.002 0.011
F10 0.010 0.035 0.011
H11 0.011 -0.002 0.005
H12 -0.001 0.028 -0.001
H13 0.008 0.006 0.005
H14 -0.028 0.055 0.012
H15 -0.135 -0.040 -0.231
H16 2.314 1.481 3.553
H17 0.008 0.008 0.003

Bond to hydrogen, length, relaxed length, force on H away from its neighbour:
C2–H11 1.089 1.089 0.011
C2–H12 1.090 1.090 0.026
C3–H13 1.092 1.092 -0.007
C3–H14 1.092 1.092 0.012
C4–H15 1.090 1.090 -0.032
C4–H16 1.419 1.092 -4.491
C5–H17 1.088 1.088 -0.008

CO/C(Cc1cccs1)=N/CC#N:

Energy above the relaxed shape: 0.412 eV

Positions:
C1 -0.864 2.626 2.169
O2 -1.359 1.479 1.408
C3 -0.628 1.130 0.354
C4 -1.226 -0.092 -0.313
C5 -0.369 -1.330 -0.088
C6 0.101 -2.174 -1.026
C7 0.859 -3.294 -0.439
C8 0.880 -3.228 0.910
S9 0.032 -1.848 1.504
N10 0.408 1.749 0.015
C11 1.249 1.275 -1.078
C12 0.520 1.489 -2.352
N13 -0.059 1.537 -3.322
H14 -0.841 3.448 1.520
H15 0.113 2.416 2.530
H16 -1.569 2.737 2.993
H17 -2.237 -0.239 0.106
H18 -1.281 0.063 -1.374
H19 -0.037 -2.063 -2.072
H20 1.310 -4.018 -0.980
H21 1.380 -3.834 1.614
H22 1.521 0.274 -1.012
H23 2.140 1.927 -1.102

Forces:
C1 -1.100 -1.610 0.126
O2 0.051 0.728 0.755
C3 -0.651 -1.132 -0.454
C4 0.129 -0.584 0.902
C5 -0.857 0.878 0.400
C6 1.272 -1.767 0.700
C7 -2.021 3.035 0.669
C8 -0.409 0.917 0.031
S9 0.107 -0.098 0.015
N10 1.216 0.664 0.412
C11 -0.974 2.898 -0.495
C12 2.043 -0.678 2.705
N13 -1.675 0.315 -2.730
H14 0.014 1.283 -0.669
H15 0.812 -0.164 0.284
H16 0.106 0.066 -0.245
H17 0.432 0.027 -0.315
H18 -0.202 0.137 -0.497
H19 -0.156 0.184 -0.659
H20 1.302 -2.108 -1.614
H21 0.377 -0.667 0.443
H22 0.512 -1.816 0.215
H23 -0.331 -0.510 0.023

Bond to hydrogen, length, relaxed length, force on H away from its neighbour:
C1–H14 1.048 1.087 1.422
C1–H15 1.063 1.088 0.876
C1–H16 1.090 1.083 -0.247
C4–H17 1.104 1.089 -0.519
C4–H18 1.074 1.090 0.521
C6–H19 1.061 1.081 0.689
C7–H20 1.010 1.078 2.957
C8–H21 1.055 1.076 0.857
C11–H22 1.039 1.093 1.897
C11–H23 1.104 1.087 -0.569

NCCC(O)=C=O:

Energy above the relaxed shape: 0.483 eV

Positions:
N1 -1.346 0.680 0.714
C2 -0.601 -0.500 0.940
C3 0.844 -0.274 0.347
C4 0.838 0.145 -1.014
O5 0.246 1.445 -1.427
C6 1.269 -0.658 -2.006
O7 1.717 -1.335 -2.812
H8 -1.116 1.443 1.367
H9 -2.327 0.440 0.904
H10 -0.534 -0.807 1.974
H11 -1.051 -1.315 0.381
H12 1.310 0.573 0.983
H13 1.413 -1.177 0.548
H14 -0.610 1.420 -0.961

Forces:
N1 -2.196 1.357 0.511
C2 2.244 -0.734 -0.828
C3 -0.482 0.867 3.822
C4 -0.489 1.437 -3.838
O5 1.016 -2.273 0.812
C6 -1.355 2.294 2.549
O7 0.907 -1.367 -1.696
H8 0.018 -0.671 -0.408
H9 0.415 0.561 -0.207
H10 0.120 -0.102 0.475
H11 -0.136 -0.072 -0.081
H12 -0.493 -1.220 -0.793
H13 0.278 -0.040 -0.282
H14 0.152 -0.036 -0.039

Bond to hydrogen, length, relaxed length, force on H away from its neighbour:
N1–H8 1.030 1.013 -0.752
N1–H9 1.028 1.011 -0.565
C2–H10 1.081 1.096 0.491
C2–H11 1.086 1.089 0.152
C3–H12 1.157 1.094 -1.527
C3–H13 1.086 1.091 0.127
O5–H14 0.975 0.971 -0.151